Proton affinities of FC(F)(F)c1ncc(Cl)cn1 (calculated, gas phase, 298.15 K, ±2 kJ/mol)

| ion formed | atom | proton affinity (kJ/mol) |
| --- | --- | --- |
| FC(F)(F)c1ncc(Cl)c[nH+]1 | N | 833 |